Vibrations (calculated, gas phase, harmonic)

**C/C(=C/n1cncn1)[C@]1(N(C)C)CS[C@@]2(C#N)CCCC[C@H]21, C16H23N5S**

Frequencies (harmonic, cm-1): 37, 49, 68, 72, 89, 96, 106, 125, 137, 150, 155, 171, 211, 235, 243, 256, 278, 296, 313, 333, 349, 362, 373, 382, 420, 428, 453, 468, 483, 486, 523, 530, 566, 578, 619, 635, 658, 688, 737, 775, 794, 831, 840, 849, 870, 880, 906, 909, 914, 937, 960, 967, 974, 1005, 1022, 1036, 1050, 1052, 1071, 1075, 1087, 1101, 1111, 1123, 1134, 1148, 1167, 1175, 1178, 1186, 1206, 1230, 1248, 1251, 1276, 1279, 1295, 1299, 1309, 1311, 1329, 1345, 1371, 1381, 1387, 1395, 1397, 1401, 1421, 1450, 1460, 1476, 1480, 1486, 1490, 1494, 1496, 1497, 1505, 1507, 1511, 1519, 1534, 1548, 1690, 2268, 2982, 2996, 3016, 3030, 3044, 3056, 3067, 3073, 3074, 3084, 3086, 3086, 3095, 3099, 3123, 3128, 3136, 3147, 3159, 3165, 3201, 3267, 3274
Zero-point energy: 10.366 eV
Entropy at 298.15 K (vibrations below 60 cm^-1 counted as 60): 620.6 J/(mol K)
Rotational constants (GHz): 0.412, 0.245, 0.210

**C/C(=C/n1cncn1)[C@]1(N(C)C)CS[C@@]2(C#N)CCCC[C@@H]21, C16H23N5S**

Frequencies (harmonic, cm-1): 40, 53, 74, 91, 115, 122, 133, 144, 152, 160, 180, 184, 220, 233, 253, 261, 266, 284, 316, 326, 357, 363, 377, 398, 401, 424, 445, 458, 485, 502, 509, 520, 567, 605, 639, 656, 685, 692, 728, 775, 816, 834, 848, 849, 860, 864, 890, 905, 924, 944, 962, 967, 979, 1000, 1022, 1037, 1053, 1061, 1069, 1074, 1083, 1096, 1114, 1124, 1128, 1158, 1165, 1175, 1184, 1191, 1216, 1235, 1245, 1255, 1270, 1278, 1297, 1298, 1306, 1314, 1342, 1360, 1366, 1377, 1392, 1395, 1396, 1412, 1429, 1445, 1473, 1479, 1485, 1490, 1491, 1494, 1497, 1501, 1506, 1511, 1515, 1518, 1525, 1543, 1698, 2274, 2959, 2969, 3016, 3023, 3028, 3042, 3045, 3054, 3071, 3081, 3084, 3087, 3092, 3101, 3105, 3106, 3121, 3131, 3142, 3146, 3194, 3269, 3322
Zero-point energy: 10.377 eV
Entropy at 298.15 K (vibrations below 60 cm^-1 counted as 60): 607.2 J/(mol K)
Rotational constants (GHz): 0.381, 0.261, 0.223

**Cc1ccc(C[C@H](F)C#N)cc1, C10H10FN**

Frequencies (harmonic, cm-1): 16, 36, 62, 72, 139, 202, 240, 293, 313, 347, 382, 413, 486, 532, 564, 593, 651, 723, 775, 810, 838, 854, 859, 964, 986, 990, 1020, 1041, 1066, 1083, 1098, 1134, 1192, 1206, 1230, 1246, 1318, 1326, 1349, 1373, 1384, 1419, 1446, 1496, 1497, 1502, 1558, 1624, 1667, 2298, 3041, 3065, 3084, 3108, 3123, 3130, 3164, 3174, 3183, 3190
Zero-point energy: 4.772 eV
Entropy at 298.15 K (vibrations below 60 cm^-1 counted as 60): 448.2 J/(mol K)
Rotational constants (GHz): 2.091, 0.497, 0.435

**COC(=O)[C@H]1N[C@H]1C, C5H9NO2**

Frequencies (harmonic, cm-1): 65, 132, 164, 189, 197, 245, 323, 378, 431, 458, 698, 781, 789, 849, 904, 984, 1013, 1024, 1065, 1138, 1160, 1186, 1208, 1218, 1248, 1267, 1318, 1408, 1434, 1450, 1485, 1497, 1506, 1509, 1512, 1780, 3044, 3067, 3112, 3135, 3149, 3153, 3183, 3195, 3468
Zero-point energy: 3.876 eV
Entropy at 298.15 K (vibrations below 60 cm^-1 counted as 60): 376.8 J/(mol K)
Rotational constants (GHz): 4.271, 1.309, 1.246